## Calculated conformers of CSc1cc(NO)[nH]c1C(=O)N[C@H]1CCC[C@@H]2CCC[C@@H]21 (gas phase, atoms numbered as in the SMILES, hydrogens last, from a machine-learned potential, ±0.4 kJ/mol)

conformer: shape, ΔE (kJ/mol)
- 1: C1-S2-C3-C4 95°; C4-C5-N6-O7 -103°; C5-N6-O7-H27 -128°; N8-C9-C10-O11 -2°; C9-C10-N12-C13 -178°; N12 on C13 axial; C18 on C17 equatorial; C20 on C21 axial, 0.00
- 2: C1-S2-C3-C4 -88°; C4-C5-N6-O7 4°; C5-N6-O7-H27 -117°; N8-C9-C10-O11 3°; C9-C10-N12-C13 -178°; N12 on C13 axial; C18 on C17 equatorial; C20 on C21 axial, 6.05
- 3: C1-S2-C3-C4 -96°; C4-C5-N6-O7 5°; C5-N6-O7-H27 117°; N8-C9-C10-O11 1°; C9-C10-N12-C13 177°; N12 on C13 axial; C18 on C17 equatorial; C20 on C21 axial, 7.17
- 4: C1-S2-C3-C4 -90°; C4-C5-N6-O7 -111°; C5-N6-O7-H27 -130°; N8-C9-C10-O11 4°; C9-C10-N12-C13 -179°, 16.64
- 5: C1-S2-C3-C4 -96°; C4-C5-N6-O7 -106°; C5-N6-O7-H27 -129°; N8-C9-C10-O11 3°; C9-C10-N12-C13 178°; N12 on C13 axial; C18 on C17 equatorial; C20 on C21 axial, 22.30